## Conformers, computed (isolated molecules, atoms numbered as in the SMILES, hydrogens last, ±0.004 eV)

### C#CC[C@H](O)C(=O)CCC(C)=O

conformer: shape, ΔE (eV)
1: C2-C3-C4-O5 71°; C3-C4-O5-H17 -125°; C3-C4-C6-O7 126°; C4-C6-C8-C9 -151°; C6-C8-C9-C10 64°; hydrogen bond O5-H···O7 2.00 Å, 0.000
2: C2-C3-C4-O5 -164°; C3-C4-O5-H17 -124°; C3-C4-C6-O7 118°; C4-C6-C8-C9 -159°; C6-C8-C9-C10 65°; hydrogen bond O5-H···O7 1.96 Å, 0.022
3: C2-C3-C4-O5 -178°; C3-C4-O5-H17 -159°; C3-C4-C6-O7 -108°; C4-C6-C8-C9 137°; C6-C8-C9-C10 -62°; hydrogen bond O5-H···O12 1.99 Å, 0.054
4: C2-C3-C4-O5 57°; C3-C4-O5-H17 -91°; C3-C4-C6-O7 101°; C4-C6-C8-C9 151°; C6-C8-C9-C10 -71°; hydrogen bond O5-H···O7 2.15 Å, 0.066
5: C2-C3-C4-O5 72°; C3-C4-O5-H17 -123°; C3-C4-C6-O7 125°; C4-C6-C8-C9 -174°; C6-C8-C9-C10 177°; hydrogen bond O5-H···O7 1.98 Å, 0.066

### C#CC[C@H](O)C(=O)CN

1: C2-C3-C4-O5 72°; C3-C4-O5-H14 -123°; C3-C4-C6-O7 125°; C4-C6-C8-N9 -176°; C6-C8-N9-H17 54°; hydrogen bond O5-H···O7 1.99 Å, 0.000
2: C2-C3-C4-O5 -163°; C3-C4-O5-H14 -124°; C3-C4-C6-O7 119°; C4-C6-C8-N9 -172°; C6-C8-N9-H17 61°; hydrogen bond O5-H···O7 1.95 Å, 0.011
3: C2-C3-C4-O5 71°; C3-C4-O5-H14 -118°; C3-C4-C6-O7 122°; C4-C6-C8-N9 -36°; C6-C8-N9-H17 -78°; hydrogen bond O5-H···O7 1.99 Å, 0.026
4: C2-C3-C4-O5 56°; C3-C4-O5-H14 -44°; C3-C4-C6-O7 -58°; C4-C6-C8-N9 179°; C6-C8-N9-H17 -61°, 0.054

### C#CC[C@H](O)C(=O)CP(C)C

1: C2-C3-C4-O5 -168°; C3-C4-O5-H16 -103°; C3-C4-C6-O7 99°; C4-C6-C8-P9 -98°; C6-C8-P9-C10 43°; hydrogen bond O5-H···O7 2.00 Å, 0.000
2: C2-C3-C4-O5 -165°; C3-C4-O5-H16 -113°; C3-C4-C6-O7 108°; C4-C6-C8-P9 -84°; C6-C8-P9-C10 -76°; hydrogen bond O5-H···O7 1.97 Å, 0.016
3: C2-C3-C4-O5 59°; C3-C4-O5-H16 -62°; C3-C4-C6-O7 -41°; C4-C6-C8-P9 -79°; C6-C8-P9-C10 -70°, 0.031
4: C2-C3-C4-O5 -64°; C3-C4-O5-H16 -103°; C3-C4-C6-O7 104°; C4-C6-C8-P9 -100°; C6-C8-P9-C10 43°; hydrogen bond O5-H···O7 2.02 Å, 0.064
5: C2-C3-C4-O5 71°; C3-C4-O5-H16 -123°; C3-C4-C6-O7 124°; C4-C6-C8-P9 -149°; C6-C8-P9-C10 -78°; hydrogen bond O5-H···O7 1.99 Å, 0.070

### C#CC[C@H](O)C(=O)Cc1ccc([N+](=O)[O-])cc1

1: C2-C3-C4-O5 -163°; C3-C4-O5-H22 -114°; C3-C4-C6-O7 110°; C4-C6-C8-C9 -75°; C6-C8-C9-C10 -68°; hydrogen bond O5-H···O7 1.98 Å, 0.000
2: C2-C3-C4-O5 54°; C3-C4-O5-H22 -45°; C3-C4-C6-O7 -44°; C4-C6-C8-C9 -83°; C6-C8-C9-C10 115°, 0.001
3: C2-C3-C4-O5 74°; C3-C4-O5-H22 -124°; C3-C4-C6-O7 126°; C4-C6-C8-C9 -58°; C6-C8-C9-C10 -62°; hydrogen bond O5-H···O7 1.99 Å, 0.017
4: C2-C3-C4-O5 72°; C3-C4-O5-H22 -124°; C3-C4-C6-O7 125°; C4-C6-C8-C9 -170°; C6-C8-C9-C10 -90°; hydrogen bond O5-H···O7 2.00 Å, 0.027
5: C2-C3-C4-O5 -163°; C3-C4-O5-H22 -120°; C3-C4-C6-O7 116°; C4-C6-C8-C9 -170°; C6-C8-C9-C10 -91°; hydrogen bond O5-H···O7 1.96 Å, 0.039